# Bond dissociation enthalpies (calculated, gas phase, 298.15 K, some bonds left out, ±0.5 kcal/mol)

## CSN1CCC(C=O)CC1

bond	radicals formed	bond dissociation enthalpy (kcal/mol)
C-S	[CH3] + O=CC1CCN([S])CC1	58.0
N-S	C[S] + O=CC1CC[N]CC1	62.4
C-C	CSN1CC[CH]CC1 + [CH]=O	82.5
C-H	CSN1CC[C](C=O)CC1 + [H]	86.7
C-H	CSN1CCC([C]=O)CC1 + [H]	89.0
C-H	[CH2]SN1CCC(C=O)CC1 + [H]	94.3
C-H	CSN1C[CH]C(C=O)CC1 + [H]	101.1

## CSN1CCC(CN)CC1

bond	radicals formed	bond dissociation enthalpy (kcal/mol)
C-S	[CH3] + NCC1CCN([S])CC1	57.7
N-S	C[S] + NCC1CC[N]CC1	62.5
C-C	CSN1CC[CH]CC1 + [CH2]N	82.0
C-N	[CH2]C1CCN(SC)CC1 + [NH2]	85.7
C-H	CSN1CCC([CH]N)CC1 + [H]	92.2
C-H	CSN1[CH]CC(CN)CC1 + [H]	92.9
C-H	[CH2]SN1CCC(CN)CC1 + [H]	94.0
C-H	CSN1CC[C](CN)CC1 + [H]	97.8
N-H	CSN1CCC(C[NH])CC1 + [H]	99.1
C-H	CSN1C[CH]C(CN)CC1 + [H]	100.4